# Reaction energies, computed (gas phase, 298.15 K, ±0.7 kcal/mol)

reaction	ΔH (kcal/mol)	Gibbs energy of reaction (kcal/mol)
CC(C)C(O)C(=O)OCC(C)(C)C → CC(C)C(=O)C(=O)OCC(C)(C)C + [H][H]	22.2	13.0
CC(C)C(O)C(=O)OCC(C)(C)C + O → CC(C)(C)CO + CC(C)C(O)C(=O)O	5.8	3.8
CC(C)C(O)C(=O)OCC(F)(F)F + C → CC(O)C(=O)OCC(F)(F)F + CCC	5.0	2.6
CC(C)C(O)C(=O)OCC(F)(F)F + ClCl → CC(CCl)C(O)C(=O)OCC(F)(F)F + Cl	-28.9	-28.1
CC(C)C(O)C(=O)OCC(N)=O + C → CCOC(=O)C(O)C(C)C + NC=O	5.8	3.5
CC(C)C(O)C(=O)OCC(N)=O + O → CC(C)C(O)C(=O)O + NC(=O)CO	1.7	0.0
CC(C)C(O)C(=O)OCC1CC1 → CC(C)C(=O)C(=O)OCC1CC1 + [H][H]	22.8	13.5
CC(C)C(O)C(=O)OCC1CC1 + ClCl → CC(C)(Cl)C(O)C(=O)OCC1CC1 + Cl	-30.6	-29.5
CC(C)C(O)C(=O)OCCO + C → CC(C)C + O=C(CO)OCCO	6.3	3.8
CC(C)C(O)C(=O)OCCO → CC(C)C(O)C(=O)OCC=O + [H][H]	19.5	10.8
CC(C)C(O)C(=O)OCF + ClCl → CC(C)(Cl)C(O)C(=O)OCF + Cl	-30.2	-29.0
CC(C)C(O)C(=O)OCF → CC(C)C(=O)C(=O)OCF + [H][H]	22.7	13.5
CC(C)C(O)C(=O)OCN(C)C + C → CC + CCC(O)C(=O)OCN(C)C	4.5	3.2
CC(C)C(O)C(=O)OCN(C)C → CC(C)=CC(=O)OCN(C)C + O	8.7	-3.7
CC(C)C(O)C(=O)OCO + ClCl → CC(C)C(O)C(=O)OC(O)Cl + Cl	-29.6	-28.7
CC(C)C(O)C(=O)OCO → CC(C)C(=O)C(=O)OCO + [H][H]	22.8	13.6
CC(C)C(O)C(=O)OCc1ccccc1 + O → CC(C)C(O)C(=O)O + OCc1ccccc1	5.7	2.8
CC(C)C(O)C(=O)OCc1ccccc1 + O[N+](=O)[O-] → CC(C)C(O)C(=O)OCc1cccc([N+](=O)[O-])c1 + O	-29.2	-27.6
CC(C)COC(=O)C(C)O + C → CC + CCCOC(=O)C(C)O	4.5	3.3
CC(C)COC(=O)C(C)O → C=CC(=O)OCC(C)C + O	12.2	1.0
CC(C)COC(=O)C(O)Br + O → CC(C)CO + O=C(O)C(O)Br	6.8	4.8
CC(C)COC(=O)C(O)Br + N → CC(C)COC(=O)C(N)O + Br	0.6	0.7
CC(C)COC(=O)C(O)C#N + O → CC(C)CO + N#CC(O)C(=O)O	7.1	5.1
CC(C)COC(=O)C(O)C#N + ClCl → CC(C)COC(=O)C(O)(Cl)C#N + Cl	-25.9	-24.9